Conformers (computed, gas phase, atoms numbered as in the SMILES, hydrogens last, from a machine-learned potential, ±0.1 kcal/mol)

COC(=O)NC(=O)NC(C)(C)C

conformer: shape, ΔE (kcal/mol)
1: C1-O2-C3-O4 0°; O2-C3-N5-C6 179°; C3-N5-C6-O7 -179°; N5-C6-N8-C9 -179°; C6-N8-C9-C10 -61°; hydrogen bond N8-H···O4 1.92 Å, 0.00
2: C1-O2-C3-O4 0°; O2-C3-N5-C6 1°; C3-N5-C6-O7 179°; N5-C6-N8-C9 180°; C6-N8-C9-C10 -61°, 4.36
3: C1-O2-C3-O4 180°; O2-C3-N5-C6 -179°; C3-N5-C6-O7 179°; N5-C6-N8-C9 179°; C6-N8-C9-C10 -61°; hydrogen bond N8-H···O4 1.88 Å, 7.14

COC(=O)NC(=O)NN

1: C1-O2-C3-O4 0°; O2-C3-N5-C6 -180°; C3-N5-C6-O7 179°; N5-C6-N8-N9 179°; C6-N8-N9-H15 58°; hydrogen bond N8-H···O4 1.97 Å, 0.00
2: C1-O2-C3-O4 0°; O2-C3-N5-C6 0°; C3-N5-C6-O7 179°; N5-C6-N8-N9 176°; C6-N8-N9-H15 66°, 3.89
3: C1-O2-C3-O4 179°; O2-C3-N5-C6 180°; C3-N5-C6-O7 -179°; N5-C6-N8-N9 -179°; C6-N8-N9-H15 -61°; hydrogen bond N8-H···O4 1.93 Å, 7.50